# Computed geometry and vibrations (isolated molecules, Å, at the energy minimum)

## C=CCC[C@@H](O)[C@H](O)NC(C)=O, C8H15NO3

Frequencies (harmonic, cm-1): 34, 47, 48, 62, 90, 109, 113, 153, 169, 236, 298, 327, 374, 392, 410, 458, 466, 479, 534, 542, 581, 634, 662, 715, 777, 924, 933, 956, 968, 1007, 1018, 1025, 1036, 1063, 1084, 1104, 1136, 1142, 1167, 1226, 1243, 1272, 1288, 1305, 1320, 1337, 1369, 1380, 1400, 1411, 1437, 1459, 1461, 1480, 1483, 1496, 1502, 1547, 1694, 1735, 2956, 3032, 3040, 3060, 3062, 3077, 3098, 3138, 3145, 3145, 3153, 3234, 3636, 3766, 3798
Zero-point energy: 606.9 kJ/mol
Entropy at 298.15 K (vibrations below 60 cm^-1 counted as 60): 503.4 J/(mol K)
Rotational constants (GHz): 1.464, 0.414, 0.338

27
C8H15NO3
C 1.58 -2.27 -1.45
H -0.81 4.48 0.20
C -1.28 1.93 1.15
O -0.89 -0.68 2.34
C -1.79 4.08 -0.04
H -1.91 0.15 0.10
H -0.46 0.89 -0.55
H 2.86 -0.85 -2.48
H -0.35 2.44 1.40
H -0.67 -2.04 0.01
C -0.15 -0.32 1.19
O 1.19 -3.42 -1.29
C -0.98 0.65 0.38
C 2.57 -1.90 -2.52
C 0.22 -1.58 0.42
H 0.96 -3.28 0.87
H 0.79 0.16 1.50
H 1.60 -0.38 -0.67
N 1.11 -1.26 -0.67
H 3.45 -2.53 -2.41
H -2.46 4.70 -0.61
H 2.12 -2.10 -3.49
H -3.14 2.49 0.10
H -1.77 1.66 2.08
H -0.45 -1.44 2.72
O 0.82 -2.46 1.35
C -2.15 2.86 0.36

## C=CCC[C@@H](O)[C@@H](O)OC, C7H14O3

Frequencies (harmonic, cm-1): 51, 61, 86, 104, 110, 147, 186, 218, 272, 294, 336, 373, 427, 441, 521, 552, 607, 658, 739, 780, 879, 933, 937, 962, 1013, 1026, 1039, 1082, 1099, 1119, 1141, 1164, 1187, 1214, 1228, 1264, 1289, 1300, 1323, 1344, 1357, 1388, 1408, 1433, 1460, 1463, 1480, 1486, 1498, 1504, 1524, 1695, 3019, 3029, 3035, 3041, 3067, 3077, 3094, 3101, 3138, 3146, 3152, 3235, 3764, 3790
Zero-point energy: 549.6 kJ/mol
Entropy at 298.15 K (vibrations below 60 cm^-1 counted as 60): 453.6 J/(mol K)
Rotational constants (GHz): 2.711, 0.557, 0.510

24
C7H14O3
H -1.92 2.38 -2.24
O -0.90 0.60 -1.97
H 0.39 -1.33 -1.70
O 1.22 -1.02 -1.31
H -0.94 -0.64 0.26
C 0.89 0.13 -0.54
C 0.29 1.17 -1.48
H 0.99 -2.03 1.10
H -0.29 0.73 1.14
H -1.17 -2.04 2.47
H 1.55 -0.66 2.05
H -2.53 0.96 -3.12
H 1.84 0.53 -0.18
H 0.07 2.11 -0.96
C -0.26 -1.51 2.75
H 1.58 0.65 -2.77
C 0.66 -1.13 1.64
H -0.75 -1.52 4.80
H -1.05 1.78 -3.67
O 1.18 1.49 -2.51
H 0.84 -0.70 4.35
C -1.63 1.49 -2.80
C -0.01 -0.20 0.64
C -0.05 -1.23 4.04

## C=CCC[C@@H](O)[C@H](O)OC, C7H14O3

Frequencies (harmonic, cm-1): 50, 53, 92, 100, 120, 132, 184, 232, 278, 289, 339, 348, 431, 443, 524, 527, 607, 658, 764, 792, 891, 936, 937, 966, 987, 1020, 1050, 1071, 1095, 1122, 1136, 1177, 1188, 1218, 1226, 1264, 1294, 1304, 1323, 1336, 1352, 1388, 1396, 1438, 1460, 1468, 1479, 1483, 1499, 1502, 1524, 1695, 3019, 3019, 3025, 3034, 3041, 3087, 3100, 3104, 3136, 3146, 3152, 3236, 3765, 3808
Zero-point energy: 549.4 kJ/mol
Entropy at 298.15 K (vibrations below 60 cm^-1 counted as 60): 452.9 J/(mol K)
Rotational constants (GHz): 3.805, 0.503, 0.492

24
C7H14O3
C 0.99 2.06 3.69
O 0.96 0.80 -1.16
O -0.53 -1.02 -2.59
C -0.76 -2.23 -3.28
C -0.01 1.57 2.96
H -0.96 2.14 1.14
C -0.33 -1.21 -1.21
O 0.80 -1.97 -0.94
H 0.80 2.13 1.08
H -1.18 -1.75 -0.78
H 0.84 0.83 -2.11
H -0.90 -1.98 -4.33
H -0.85 1.11 3.47
H 0.80 -0.36 1.17
H -0.96 -0.36 1.29
H 1.56 -1.38 -1.08
H 0.98 2.01 4.77
H 0.08 -2.92 -3.17
H 1.85 2.53 3.22
C -0.22 0.19 -0.63
H -1.67 -2.72 -2.91
C -0.06 1.60 1.47
H -1.10 0.76 -0.93
C -0.10 0.19 0.88

## CC#C[C@@H](O)[C@@H](O)CC(=O)OC, C8H12O4

Frequencies (harmonic, cm-1): 15, 21, 54, 83, 103, 144, 161, 188, 196, 236, 283, 313, 319, 357, 390, 438, 459, 511, 536, 601, 655, 722, 779, 832, 852, 914, 950, 1015, 1054, 1056, 1059, 1119, 1141, 1174, 1186, 1217, 1235, 1261, 1295, 1305, 1338, 1382, 1419, 1422, 1444, 1461, 1484, 1488, 1492, 1492, 1498, 1508, 1768, 2312, 3048, 3050, 3060, 3070, 3075, 3124, 3126, 3126, 3154, 3186, 3639, 3733
Zero-point energy: 515.1 kJ/mol
Entropy at 298.15 K (vibrations below 60 cm^-1 counted as 60): 488.0 J/(mol K)
Rotational constants (GHz): 1.138, 0.609, 0.481

24
C8H12O4
H -1.04 -2.06 -0.70
O 1.53 -0.12 -0.91
C 0.84 -1.09 -0.72
H 2.97 -2.01 -1.98
H 2.98 -3.47 -0.95
H -0.72 -1.02 0.68
H -1.63 2.01 3.96
C -1.46 0.00 -1.06
H -2.05 2.04 -0.91
H -2.50 -0.21 -0.79
H -0.76 0.64 -2.72
H 0.68 1.48 -1.11
O -1.37 -0.07 -2.46
C 2.74 -2.42 -1.00
O 1.33 -2.33 -0.74
C -0.63 -1.10 -0.40
H 0.05 2.46 3.72
C -1.18 1.45 -0.61
C -0.70 1.72 3.49
C -1.02 1.55 0.84
C -0.88 1.61 2.04
O -0.10 2.01 -1.33
H 3.29 -1.86 -0.25
H -0.39 0.77 3.91